Calculated conformers of CN[C@H]1CNC[C@](Br)(N(C(C)=O)C(=O)n2nnnc2SC)[C@@H]1C (isolated molecules, atoms numbered as in the SMILES, hydrogens last, from a machine-learned potential, ±0.1 kcal/mol)

| conformer | shape | energy above the lowest (kcal/mol) |
| --- | --- | --- |
| 1 | C1-N2-C3-C4 65°; C6-C7-N9-C10 51°; C7-N9-C10-C11 -177°; C7-N9-C13-O14 79°; N9-C13-N15-N16 -1°; N2 on C3 equatorial; Br8 on C7 equatorial; N9 on C7 axial; C23 on C22 equatorial | 0.00 |
| 2 | C1-N2-C3-C4 70°; C6-C7-N9-C10 -179°; C7-N9-C10-C11 173°; C7-N9-C13-O14 -61°; N9-C13-N15-N16 -9° | 2.30 |
| 3 | C1-N2-C3-C4 67°; C6-C7-N9-C10 -63°; C7-N9-C10-C11 179°; C7-N9-C13-O14 98°; N9-C13-N15-N16 -3° | 2.39 |
| 4 | C1-N2-C3-C4 72°; C6-C7-N9-C10 -31°; C7-N9-C10-C11 -167°; C7-N9-C13-O14 53°; N9-C13-N15-N16 9° | 2.47 |
| 5 | C1-N2-C3-C4 -62°; C6-C7-N9-C10 34°; C7-N9-C10-C11 -83°; C7-N9-C13-O14 -1°; N9-C13-N15-N16 -17° | 5.04 |